## Reaction enthalpies from bond strengths (calculated, isolated molecules, 298.15 K, bond dissociation enthalpies in kJ/mol, from a machine-learned potential, ±2 kJ/mol)

CC(=O)Oc1ccnc(S)n1 + hydrogen bromide (Br) -> bromomethane (CBr) + O=COc1ccnc(S)n1: ΔH 50 kJ/mol
  broken: C-C in CC(=O)Oc1ccnc(S)n1 388, Br-H in hydrogen bromide (Br) 365
  formed: C-Br in bromomethane (CBr) 294, C-H in O=COc1ccnc(S)n1 409